**Effects of one substituent, computed (gas phase, 298.15 K, ±0.02 eV)**

Bond dissociation enthalpy

substituent: molecule, product, bond dissociation enthalpy (eV)
- dimethylamino: C=Cc1nc2ccc(N(C)C)cc2[nH]1, C=Cc1nc2c[c]c(N(C)C)cc2[nH]1 + [H], 4.823
- tert-butyl: C=Cc1nc2ccc(C(C)(C)C)cc2[nH]1, C=Cc1nc2c[c]c(C(C)(C)C)cc2[nH]1 + [H], 4.843
- methylthio: C=Cc1nc2ccc(SC)cc2[nH]1, C=Cc1nc2c[c]c(SC)cc2[nH]1 + [H], 4.869
- isopropyl: C=Cc1nc2ccc(C(C)C)cc2[nH]1, C=Cc1nc2c[c]c(C(C)C)cc2[nH]1 + [H], 4.872
- methyl: C=Cc1nc2ccc(C)cc2[nH]1, C=Cc1nc2c[c]c(C)cc2[nH]1 + [H], 4.892
- phenyl: C=Cc1nc2ccc(-c3ccccc3)cc2[nH]1, C=Cc1nc2c[c]c(-c3ccccc3)cc2[nH]1 + [H], 4.895
- aminomethyl: C=Cc1nc2ccc(CN)cc2[nH]1, C=Cc1nc2c[c]c(CN)cc2[nH]1 + [H], 4.896
- benzyl: C=Cc1nc2ccc(Cc3ccccc3)cc2[nH]1, C=Cc1nc2c[c]c(Cc3ccccc3)cc2[nH]1 + [H], 4.900
- hydroxymethyl: C=Cc1nc2ccc(CO)cc2[nH]1, C=Cc1nc2c[c]c(CO)cc2[nH]1 + [H], 4.906
- mercapto: C=Cc1nc2ccc(S)cc2[nH]1, C=Cc1nc2c[c]c(S)cc2[nH]1 + [H], 4.908
- amino: C=Cc1nc2ccc(N)cc2[nH]1, C=Cc1nc2c[c]c(N)cc2[nH]1 + [H], 4.925
- formyl: C=Cc1nc2ccc(C=O)cc2[nH]1, C=Cc1nc2c[c]c(C=O)cc2[nH]1 + [H], 4.935
- carboxy: C=Cc1nc2ccc(C(=O)O)cc2[nH]1, C=Cc1nc2c[c]c(C(=O)O)cc2[nH]1 + [H], 4.952
- bromo: C=Cc1nc2ccc(Br)cc2[nH]1, C=Cc1nc2c[c]c(Br)cc2[nH]1 + [H], 4.958
- trifluoromethyl: C=Cc1nc2ccc(C(F)(F)F)cc2[nH]1, C=Cc1nc2c[c]c(C(F)(F)F)cc2[nH]1 + [H], 4.959
- methylsulfonyl: C=Cc1nc2ccc(S(C)(=O)=O)cc2[nH]1, C=Cc1nc2c[c]c(S(C)(=O)=O)cc2[nH]1 + [H], 4.971
- chloro: C=Cc1nc2ccc(Cl)cc2[nH]1, C=Cc1nc2c[c]c(Cl)cc2[nH]1 + [H], 4.977
- cyano: C=Cc1nc2ccc(C#N)cc2[nH]1, C=Cc1nc2c[c]c(C#N)cc2[nH]1 + [H], 4.982
- fluoro: C=Cc1nc2ccc(F)cc2[nH]1, C=Cc1nc2c[c]c(F)cc2[nH]1 + [H], 5.009
- nitro: C=Cc1nc2ccc([N+](=O)[O-])cc2[nH]1, C=Cc1nc2c[c]c([N+](=O)[O-])cc2[nH]1 + [H], 5.018

Deprotonation enthalpy

substituent: molecule, product, deprotonation enthalpy (eV)
- nitro: O=[N+]([O-])NC(=S)NCF, O=[N+]([O-])[N-]C(=S)NCF, 13.868
- formyl: O=CNC(=S)NCF, O=C[N-]C(=S)NCF, 14.432
- phenyl: FCNC(=S)Nc1ccccc1, FCNC(=S)[N-]c1ccccc1, 14.455
- hydroxymethyl: OCNC(=S)NCF, OC[N-]C(=S)NCF, 14.582
- amino: NNC(=S)NCF, N[N-]C(=S)NCF, 14.600
- H: NC(=S)NCF, [NH-]C(=S)NCF, 14.769
- ethyl: CCNC(=S)NCF, CC[N-]C(=S)NCF, 14.784
- dimethylamino: CN(C)NC(=S)NCF, CN(C)[N-]C(=S)NCF, 14.870

- carboxymethyl: O=C(O)CCC(=O)CC(O)c1ccccc1, O=C(O)CCC(=O)CC([O-])c1ccccc1, 15.221
- acetyl: CC(=O)CC(=O)CC(O)c1ccccc1, CC(=O)CC(=O)CC([O-])c1ccccc1, 15.229
- methoxycarbonyl: COC(=O)CC(=O)CC(O)c1ccccc1, COC(=O)CC(=O)CC([O-])c1ccccc1, 15.299
- amino: NCC(=O)CC(O)c1ccccc1, NCC(=O)CC([O-])c1ccccc1, 15.432
- propynyl: CC#CCC(=O)CC(O)c1ccccc1, CC#CCC(=O)CC([O-])c1ccccc1, 15.462
- isopropenyl: C=C(C)CC(=O)CC(O)c1ccccc1, C=C(C)CC(=O)CC([O-])c1ccccc1, 15.471
- H: CC(=O)CC(O)c1ccccc1, CC(=O)CC([O-])c1ccccc1, 15.560
- isopropyl: CC(C)CC(=O)CC(O)c1ccccc1, CC(C)CC(=O)CC([O-])c1ccccc1, 15.581